# Calculated geometry (isolated molecules, Å, at the energy minimum)

36
C11H16N4O5
C 0.198 0.789 0.046
C 1.088 0.147 2.934
O 0.539 -1.756 -4.041
C -1.253 1.194 -1.994
H -1.273 -0.548 -0.814
H 0.873 2.935 -3.133
H -1.535 -0.629 2.689
N -0.754 2.159 -2.663
H -2.464 1.579 2.140
H -0.368 1.725 3.277
H 1.126 0.245 0.240
O 0.481 -1.012 2.353
C 1.067 -1.742 -1.195
O -1.428 -1.341 -3.223
H -2.332 1.150 -2.057
H 1.377 -4.177 0.701
C 0.462 -0.646 -2.004
H -1.101 -1.365 1.130
C -1.936 1.532 1.188
H 1.246 -0.029 -2.430
O 2.391 -1.756 -1.048
N 2.673 -2.832 -0.197
H 2.121 0.181 2.592
C -0.798 -0.631 1.875
N -0.211 -1.301 -3.196
O 0.652 2.184 -2.578
H 1.087 0.055 4.021
C -0.619 0.790 1.344
N 0.448 -2.676 -0.549
H -1.770 2.552 0.839
C -0.528 0.164 -1.167
C 0.263 1.358 2.467
H 0.889 2.182 2.127
C 1.496 -3.325 0.055
H 0.487 1.810 -0.198
H -2.593 1.037 0.471

Structure: C[C@@]1(C[C@@H](/C=N\O)[C@@H](c2ncno2)[N+](=O)[O-])CCOC1

23
C8H10F2O3
H -2.139 -0.190 -2.323
H -1.279 1.280 2.921
H 2.864 -2.375 0.038
H 1.686 -0.302 0.073
H -0.273 0.158 3.825
C 0.019 0.959 -1.308
C 0.526 0.763 1.947
O 1.422 1.436 1.510
H -0.186 -2.765 0.143
C 1.921 -2.904 0.068
O 0.075 -0.371 1.353
H 0.870 1.485 -0.895
C 0.765 -2.249 0.113
H 0.193 1.879 3.719
O -0.103 -0.351 -0.946
F -1.990 0.809 -4.039
H -0.705 2.563 -2.425
C -2.038 0.832 -2.676
C -0.252 1.043 3.194
C 0.701 -0.763 0.129
H 1.955 -3.983 0.061
C -0.854 1.536 -2.131
F -3.177 1.510 -2.350

Structure: C=C[C@@H](O/C=C\C(F)F)OC(C)=O

47
C14H27N3O3
H 4.379 -0.668 -2.125
N -0.256 -0.603 -1.210
H 0.217 1.476 1.856
H 3.872 1.024 -2.178
H -0.794 1.652 -0.479
N -1.022 1.554 3.551
C -1.661 -0.732 -0.838
C -0.846 1.342 2.112
C 0.289 -1.806 -1.781
C -0.029 0.779 4.293
H -0.112 -0.276 4.040
C 1.674 -1.685 -2.436
H 1.553 -2.614 -4.482
H 3.232 -1.063 -4.326
H 2.792 0.642 -4.398
C 1.229 -2.759 -3.455
O 1.767 -0.403 -3.025
H 0.063 3.381 3.592
C 4.132 0.160 -2.788
H 2.546 -1.890 -1.812
H -0.402 -0.668 1.382
C -1.276 -0.061 1.611
C -2.022 0.239 0.268
C 2.986 -0.186 -3.719
H 0.319 -2.582 -1.013
C -1.654 2.296 1.219
H -1.831 -1.739 -0.455
H -2.668 2.408 1.614
C -2.207 -0.916 2.452
H 1.507 -3.759 -3.125
H -0.982 3.060 4.989
H -2.335 -0.581 -1.688
H -1.209 3.284 1.123
H 5.022 0.400 -3.369
H 0.990 1.114 4.062
H -0.205 0.892 5.360
C -0.902 2.963 3.909
O -2.409 -2.067 2.155
N -1.726 1.629 -0.075
H -3.099 0.173 0.446
C -0.239 -2.419 -3.109
O -2.859 -0.329 3.458
H -2.410 0.537 3.641
H -1.702 3.540 3.453
H -0.953 -3.237 -3.045
H -0.628 -1.641 -3.765
H -0.132 0.136 -1.891

Structure: CCO[C@@H]1CC[C@@H]1NC[C@@H]1NC[C@@H](N(C)C)[C@H]1C(=O)O

47
C14H27N3O3
H 4.278 -3.509 -1.042
C 2.622 0.338 0.226
O 2.934 0.019 1.347
C -0.217 -0.050 1.076
C -5.290 -0.265 0.065
C 2.313 -1.712 -1.171
H 1.685 -2.067 -2.009
C 3.770 -0.723 -2.788
O 3.119 1.442 -0.364
C 2.137 -2.675 0.019
H -0.678 2.312 2.086
H -6.320 -0.533 0.298
H -2.871 1.341 2.760
H 3.735 1.827 0.273
H 5.296 -2.732 -2.253
H -0.251 -1.315 -0.634
H -5.310 1.540 1.242
H -4.742 0.113 2.117
C -1.325 2.080 1.238
C -2.758 1.763 1.757
H 3.186 -1.135 -3.626
C -3.095 3.257 1.560
C 1.667 -0.409 -0.665
O -3.384 0.930 0.807
H 3.714 -3.385 -2.723
H 4.809 -0.642 -3.102
H -2.951 3.822 2.480
N -0.651 1.151 0.373
C -4.723 0.621 1.147
H 0.483 0.250 1.860
C 4.268 -2.870 -1.922
H 3.043 -2.665 0.627
H -1.262 4.261 0.664
H -4.077 3.482 1.151
C 0.479 -0.993 0.117
H -4.705 -1.178 -0.022
H 1.354 -1.868 1.696
H 1.960 -3.693 -0.325
H 1.349 0.244 -1.472
H -1.309 0.880 -0.350
H -5.274 0.250 -0.894
N 3.692 -1.572 -1.607
H -1.045 -0.588 1.555
H 3.405 0.275 -2.563
C -1.881 3.369 0.610
N 0.991 -2.181 0.805
H -2.170 3.192 -0.425

Structure: CCO[C@@H]1CC[C@@H]1NC[C@@H]1NC[C@H](N(C)C)[C@@H]1C(=O)O

47
C14H27N3O3
H 2.906 -0.890 -0.341
H -0.979 -1.563 2.802
H -1.553 -1.807 -2.995
H 3.377 -2.268 -1.344
N 1.532 -2.483 -0.295
H 0.572 -4.341 -0.096
O 2.266 -0.224 -3.074
H -2.709 0.704 -1.099
N -0.988 1.924 -0.731
C 0.697 -2.021 -1.397
C -0.598 4.061 0.510
H 0.175 -0.460 3.560
C -1.265 2.671 0.491
H 3.478 -2.366 0.430
H -1.582 0.118 0.122
H 0.205 4.110 -0.225
C -1.649 0.621 -0.842
C -0.525 -0.574 2.734
H 1.104 -2.345 -2.369
H 0.038 -0.543 1.802
H 1.967 -4.364 -1.198
H -1.286 2.499 -1.514
H -1.037 -2.455 -0.204
O -1.112 1.813 2.888
H -0.932 -3.500 -1.624
N -1.569 -1.541 -2.020
H -2.307 0.395 1.977
H 0.965 4.009 2.142
C 2.894 -1.977 -0.402
C -0.758 -2.490 -1.260
C 1.569 -3.938 -0.264
H -2.333 2.713 0.736
H 2.206 -4.261 0.557
H -0.940 0.287 -2.833
C -0.075 3.776 1.934
C -0.923 -0.234 -1.872
C 0.542 -0.502 -1.408
H 0.740 1.789 -1.442
C -1.606 0.486 2.814
H 0.651 -0.143 -0.381
H -1.250 4.921 0.385
O 1.479 1.593 -2.065
H -0.707 4.211 2.703
H 0.417 1.670 1.485
H -2.182 0.357 3.728
C -0.440 2.296 1.757
C 1.524 0.266 -2.265

Structure: CCO[C@@H]1CC[C@H]1NC[C@@H]1NC[C@H](N(C)C)[C@H]1C(=O)O

47
C15H28O3S
H 1.472 3.386 -1.609
C 2.398 2.899 -1.322
C -0.257 1.719 -0.396
H 1.786 -1.565 -1.565
H 2.721 3.195 -0.329
H 2.448 0.637 1.401
H 1.061 -2.714 -0.448
H -3.305 -1.198 1.505
C -1.436 1.384 -3.816
C -1.197 -1.555 1.767
O 2.709 -1.811 0.273
H -0.529 -0.046 -2.505
H -0.375 -0.850 -0.639
H 3.289 -1.106 -0.038
H -0.509 -2.334 3.674
H -2.327 -0.558 0.187
H 3.182 3.099 -2.049
H 0.930 -1.631 1.849
H -1.239 -2.858 0.017
C -1.334 -1.739 3.279
H -2.224 -3.416 1.364
H -1.342 -0.780 3.798
H -2.277 0.102 -2.307
H -0.463 1.016 2.225
H -2.267 -2.253 3.515
H -0.501 1.902 -4.023
C -1.189 1.642 -1.353
H 0.813 0.287 3.194
C 1.471 1.104 1.284
H -2.381 0.282 1.734
C 0.447 0.415 2.176
O 3.441 0.571 -0.943
H -0.338 2.550 0.298
S 2.187 1.145 -1.372
H -2.246 2.114 -3.819
H -1.947 2.421 -1.331
H -1.617 0.676 -4.623
H 1.563 2.173 1.479
H -0.466 -3.575 1.435
C 0.921 0.806 -0.120
C 0.182 -0.927 1.476
C 0.513 -0.704 -0.029
C 1.538 -1.736 -0.515
C -1.351 0.662 -2.473
C -1.282 -2.931 1.104
O 1.688 0.799 -2.674
C -2.362 -0.702 1.266

Structure: CC/C=C\[C@@]1(S(C)(=O)=O)CC[C@@H](C(C)(C)C)[C@@H]1CO